Electron affinities of radicals, computed (gas phase, 298.15 K, machine-learned potential, ±0.5 kcal/mol)

{"radical": "C#CC1C[C](C(C)C)C(=O)O1", "anion": "C#CC1C[C-](C(C)C)C(=O)O1", "electron_affinity_kcal_per_mol": 42.5}
{"radical": "C#CC1C[C](C(C)=O)OC1=O", "anion": "C#CC1C[C-](C(C)=O)OC1=O", "electron_affinity_kcal_per_mol": 46.2}
{"radical": "C#C[C]1CC(C(C)C)OC1=O", "anion": "C#C[C-]1CC(C(C)C)OC1=O", "electron_affinity_kcal_per_mol": 48.1}
{"radical": "C#C[C]1CC(C(C)=O)OC1=O", "anion": "C#C[C-]1CC(C(C)=O)OC1=O", "electron_affinity_kcal_per_mol": 56.0}
{"radical": "C#CC1CC(C([CH2])=O)OC1=O", "anion": "C#CC1CC(C([CH2-])=O)OC1=O", "electron_affinity_kcal_per_mol": 60.3}
{"radical": "[C]#CC1CC(C(C)C)OC1=O", "anion": "[C-]#CC1CC(C(C)C)OC1=O", "electron_affinity_kcal_per_mol": 78.1}
{"radical": "[C]#CC1CC(C(C)C)C(=O)O1", "anion": "[C-]#CC1CC(C(C)C)C(=O)O1", "electron_affinity_kcal_per_mol": 81.6}
{"radical": "[C]#CC1CC(C(C)=O)OC1=O", "anion": "[C-]#CC1CC(C(C)=O)OC1=O", "electron_affinity_kcal_per_mol": 84.5}